## Computed conformers (gas phase, atoms numbered as in the SMILES, hydrogens last, ±0.4 kJ/mol)

### CC(=O)CC[C@H](CC=O)OC(C)=O

| conformer | shape | ΔE (kJ/mol) |
| --- | --- | --- |
| 1 | C1-C2-C4-C5 -58°; C2-C4-C5-C6 -68°; C4-C5-C6-C7 -178°; C5-C6-C7-C8 71°; C6-C7-C8-O9 0° | 0.00 |
| 2 | C1-C2-C4-C5 171°; C2-C4-C5-C6 -62°; C4-C5-C6-C7 -52°; C5-C6-C7-C8 92°; C6-C7-C8-O9 -117° | 1.18 |
| 3 | C1-C2-C4-C5 -178°; C2-C4-C5-C6 176°; C4-C5-C6-C7 180°; C5-C6-C7-C8 176°; C6-C7-C8-O9 -5° | 1.38 |
| 4 | C1-C2-C4-C5 139°; C2-C4-C5-C6 -81°; C4-C5-C6-C7 178°; C5-C6-C7-C8 72°; C6-C7-C8-O9 1° | 2.75 |
| 5 | C1-C2-C4-C5 -177°; C2-C4-C5-C6 179°; C4-C5-C6-C7 -176°; C5-C6-C7-C8 74°; C6-C7-C8-O9 4° | 4.23 |

### CC(=O)CC[C@H]([SiH3])CC=O

| conformer | shape | ΔE (kJ/mol) |
| --- | --- | --- |
| 1 | C1-C2-C4-C5 168°; C2-C4-C5-C6 -81°; C4-C5-C6-Si7 -167°; C5-C6-C8-C9 -83°; C6-C8-C9-O10 -7° | 0.00 |
| 2 | C1-C2-C4-C5 -167°; C2-C4-C5-C6 80°; C4-C5-C6-Si7 65°; C5-C6-C8-C9 82°; C6-C8-C9-O10 10° | 2.01 |
| 3 | C1-C2-C4-C5 -171°; C2-C4-C5-C6 61°; C4-C5-C6-Si7 174°; C5-C6-C8-C9 -85°; C6-C8-C9-O10 119° | 5.59 |
| 4 | C1-C2-C4-C5 -62°; C2-C4-C5-C6 -57°; C4-C5-C6-Si7 -67°; C5-C6-C8-C9 -71°; C6-C8-C9-O10 -6° | 6.42 |
| 5 | C1-C2-C4-C5 -174°; C2-C4-C5-C6 177°; C4-C5-C6-Si7 -176°; C5-C6-C8-C9 -89°; C6-C8-C9-O10 -7° | 9.93 |

### CC(=O)N[C@H](C)CC=O

| conformer | shape | ΔE (kJ/mol) |
| --- | --- | --- |
| 1 | C1-C2-N4-C5 -172°; C2-N4-C5-C6 -157°; N4-C5-C7-C8 59°; C5-C7-C8-O9 -4° | 0.00 |
| 2 | C1-C2-N4-C5 175°; C2-N4-C5-C6 -108°; N4-C5-C7-C8 58°; C5-C7-C8-O9 -9°; hydrogen bond N4-H···O9 2.26 Å | 0.51 |

### CC(=O)N[C@H](CC=O)CC(F)(F)F

| conformer | shape | ΔE (kJ/mol) |
| --- | --- | --- |
| 1 | C1-C2-N4-C5 171°; C2-N4-C5-C6 -85°; N4-C5-C6-C7 -62°; C5-C6-C7-O8 7°; N4-C5-C9-C10 -179° | 0.00 |
| 2 | C1-C2-N4-C5 -171°; C2-N4-C5-C6 65°; N4-C5-C6-C7 64°; C5-C6-C7-O8 1°; N4-C5-C9-C10 -150° | 1.11 |
| 3 | C1-C2-N4-C5 -177°; C2-N4-C5-C6 64°; N4-C5-C6-C7 65°; C5-C6-C7-O8 5°; N4-C5-C9-C10 -59° | 1.37 |
| 4 | C1-C2-N4-C5 -173°; C2-N4-C5-C6 -73°; N4-C5-C6-C7 169°; C5-C6-C7-O8 1°; N4-C5-C9-C10 -61° | 5.33 |